Isomers, computed (isolated molecules, 298.15 K, machine-learned potential, ±0.2 kcal/mol)

**C6H9NO**

{"isomer": "C#CCC/C(C)=N\\O", "relative_enthalpy_kcal_per_mol": 0.2}
{"isomer": "C#CCC/C(C)=N/O", "relative_enthalpy_kcal_per_mol": 0.0}

**C12H13N3O2S2**

{"isomer": "CC(=O)[C@]1(C#N)C[C@@H]1[C@@H](Sc1nc(C)cs1)C(N)=O", "relative_enthalpy_kcal_per_mol": 0.9}
{"isomer": "CC(=O)[C@]1(C#N)C[C@@H]1[C@H](Sc1nc(C)cs1)C(N)=O", "relative_enthalpy_kcal_per_mol": 0.5}
{"isomer": "CC(=O)[C@]1(C#N)C[C@H]1[C@@H](Sc1nc(C)cs1)C(N)=O", "relative_enthalpy_kcal_per_mol": 0.4}
{"isomer": "CC(=O)[C@]1(C#N)C[C@H]1[C@H](Sc1nc(C)cs1)C(N)=O", "relative_enthalpy_kcal_per_mol": 0.0}

**C7H11NO2**

{"isomer": "C=C[C@H]1CC[C@@H]([N+](=O)[O-])C1", "relative_enthalpy_kcal_per_mol": 0.0}
{"isomer": "C=C[C@H]1CC[C@H]([N+](=O)[O-])C1", "relative_enthalpy_kcal_per_mol": 0.0}

**C7H9NO2**

{"isomer": "CC(=O)CO/C=C\\CC#N", "relative_enthalpy_kcal_per_mol": 0.6}
{"isomer": "CC(=O)CO/C=C/CC#N", "relative_enthalpy_kcal_per_mol": 0.0}

**C9H14ClNO2**

{"isomer": "C=C[C@H](NC(C)=O)OC/C=C\\CCl", "relative_enthalpy_kcal_per_mol": 0.9}
{"isomer": "C=C[C@H](NC(C)=O)OC/C=C/CCl", "relative_enthalpy_kcal_per_mol": 0.0}

**C16H32NP**

{"isomer": "CC(C)N1C[C@H]2CCC[C@@](C(C)C)(P(C)C)[C@@H]2C1", "relative_enthalpy_kcal_per_mol": 4.6}
{"isomer": "CC(C)N1C[C@H]2CCC[C@](C(C)C)(P(C)C)[C@H]2C1", "relative_enthalpy_kcal_per_mol": 1.6}
{"isomer": "CC(C)N1C[C@H]2CCC[C@](C(C)C)(P(C)C)[C@@H]2C1", "relative_enthalpy_kcal_per_mol": 1.4}
{"isomer": "CC(C)N1C[C@H]2CCC[C@@](C(C)C)(P(C)C)[C@H]2C1", "relative_enthalpy_kcal_per_mol": 0.0}

**C8H13NO3S2**

{"isomer": "CO[C@H]1C[C@]2(C(N)=O)OCS[C@H]2CS1", "relative_enthalpy_kcal_per_mol": 5.7}
{"isomer": "CO[C@H]1C[C@@]2(C(N)=O)OCS[C@@H]2CS1", "relative_enthalpy_kcal_per_mol": 4.4}
{"isomer": "CO[C@H]1C[C@]2(C(N)=O)OCS[C@@H]2CS1", "relative_enthalpy_kcal_per_mol": 0.7}
{"isomer": "CO[C@H]1C[C@@]2(C(N)=O)OCS[C@H]2CS1", "relative_enthalpy_kcal_per_mol": 0.0}

**C9H10N2O**

{"isomer": "C=C(CC#N)CO/C=C/CC#N", "relative_enthalpy_kcal_per_mol": 1.1}
{"isomer": "C=C(CC#N)CO/C=C\\CC#N", "relative_enthalpy_kcal_per_mol": 0.0}